Isomers of C15H20ClN3O3S (calculated, isolated molecules, 298.15 K, ±0.3 kcal/mol)

isomer: enthalpy above the lowest of these (kcal/mol)
- COC(=O)N(COc1cc(C)cc(Cl)n1)[C@]12CCN[C@H]1SCC2: 0.0
- COC(=O)N(COc1cc(C)cc(Cl)n1)[C@]12CCN[C@@H]1SCC2: 13.8